# Computed geometry and vibrations (isolated molecules, Å, at the energy minimum)

## C=C[C@@H](N/C=C/C1CCC1)c1ccc(N)cc1, C15H20N2

37
C=C[C@@H](N/C=C/C1CCC1)c1ccc(N)cc1
H 0.506 -2.750 -1.399
H -4.648 -0.592 -2.875
C -0.600 1.381 -1.486
H 1.454 -1.869 2.878
C -0.253 3.378 -0.165
H 1.969 -3.523 2.492
C 3.542 -1.900 2.227
N 0.348 4.630 0.005
C 0.049 -1.954 -0.821
H 4.267 -2.664 1.951
N -1.122 -1.463 -1.396
C -3.315 -0.413 -1.266
C -0.058 2.650 -1.341
H -0.436 0.823 -2.397
H 0.528 5.117 -0.856
C 1.959 -2.048 0.764
C -0.997 2.800 0.863
C 2.108 -2.472 2.248
C -1.963 -0.576 -0.623
H -1.652 -2.184 -1.859
C -1.338 0.800 -0.459
H -1.147 3.344 1.787
H 0.529 3.081 -2.142
H 3.846 -0.914 0.199
H -2.953 -1.249 -3.178
H 3.896 -1.378 3.113
H 2.737 -0.084 1.307
C -3.653 -0.780 -2.501
H -0.126 5.225 0.664
C 0.655 -1.517 0.290
H -2.091 1.086 1.528
C 3.128 -1.055 1.004
C -1.529 1.525 0.712
H -2.117 -0.980 0.390
H 2.297 -2.860 0.116
H 0.225 -0.706 0.868
H -4.044 0.091 -0.643

Frequencies (harmonic, cm-1): 25, 32, 44, 63, 77, 96, 130, 147, 178, 200, 223, 267, 270, 300, 348, 387, 400, 415, 420, 426, 511, 516, 546, 602, 628, 634, 650, 660, 710, 741, 782, 814, 821, 826, 830, 846, 866, 911, 930, 936, 946, 948, 962, 974, 984, 997, 1002, 1023, 1032, 1038, 1090, 1100, 1139, 1144, 1190, 1196, 1201, 1202, 1231, 1252, 1254, 1255, 1267, 1281, 1283, 1302, 1311, 1326, 1339, 1345, 1352, 1380, 1406, 1458, 1471, 1480, 1490, 1503, 1516, 1555, 1637, 1656, 1673, 1688, 1719, 2942, 3041, 3051, 3056, 3064, 3109, 3113, 3128, 3152, 3157, 3158, 3164, 3166, 3170, 3178, 3195, 3242, 3565, 3589, 3667
Zero-point energy: 201.2 kcal/mol
Entropy at 298.15 K (vibrations below 60 cm^-1 counted as 60): 549.5 J/(mol K)
Rotational constants (GHz): 0.505, 0.323, 0.222

## C=C[C@@H](N/C=C\C1CCC1)c1ccc(N)cc1, C15H20N2

37
C=C[C@@H](N/C=C\C1CCC1)c1ccc(N)cc1
C -0.681 1.157 -1.494
H -0.048 4.049 -2.444
H -3.503 0.018 3.546
H 3.033 0.883 0.517
C -0.287 3.254 -1.739
H -2.917 -2.077 0.686
C 1.713 -1.434 0.476
C -2.048 -1.583 1.103
C -2.210 -0.661 2.138
H -4.175 -1.045 2.464
N 1.930 -0.478 -0.611
H -0.682 -2.582 -0.203
H 0.965 1.811 -2.757
C 0.352 -1.239 1.114
C 1.729 1.945 -0.750
H -2.440 2.579 -1.548
C 2.359 -3.208 -1.190
C 0.610 1.994 -1.737
C 1.922 -2.850 0.015
H 1.047 0.178 2.567
H -0.845 1.011 -0.426
C -0.784 -1.865 0.603
H 2.471 -1.213 1.234
H 2.491 -4.251 -1.442
H -0.786 0.199 -2.003
N -3.486 -0.325 2.601
H -1.666 2.254 -3.110
H 1.160 -0.501 -1.266
C -1.498 2.347 -2.038
H 2.156 2.889 -0.432
H -0.349 3.670 -0.733
H 1.687 -3.610 0.752
C 0.182 -0.325 2.152
H -1.185 0.683 3.463
C 2.251 0.826 -0.231
H 2.608 -2.467 -1.935
C -1.077 -0.036 2.660

Frequencies (harmonic, cm-1): 24, 36, 42, 57, 83, 91, 108, 162, 191, 206, 240, 267, 270, 317, 332, 344, 393, 416, 425, 504, 545, 563, 571, 582, 629, 650, 653, 692, 721, 744, 760, 781, 805, 829, 831, 843, 874, 905, 942, 948, 950, 953, 957, 974, 982, 993, 1019, 1029, 1034, 1057, 1090, 1094, 1131, 1144, 1161, 1175, 1198, 1209, 1219, 1248, 1254, 1261, 1265, 1277, 1281, 1291, 1305, 1321, 1339, 1347, 1350, 1360, 1427, 1443, 1471, 1478, 1489, 1490, 1514, 1555, 1632, 1656, 1673, 1692, 1703, 3010, 3024, 3046, 3056, 3065, 3103, 3113, 3130, 3149, 3155, 3162, 3164, 3166, 3176, 3180, 3183, 3247, 3542, 3568, 3670
Zero-point energy: 201.2 kcal/mol
Entropy at 298.15 K (vibrations below 60 cm^-1 counted as 60): 546.3 J/(mol K)
Rotational constants (GHz): 0.474, 0.419, 0.272

## CO[C@@H]1CC[C@@H]2CCCN[C@H]2C1, C10H19NO

31
CO[C@@H]1CC[C@@H]2CCCN[C@H]2C1
H -2.879 2.663 -1.114
H -1.481 0.094 1.259
H -1.906 0.476 -1.730
H 0.531 0.477 -0.971
H -2.047 -2.007 0.066
H 2.021 -1.991 1.431
H -0.459 2.656 -1.569
H -3.175 0.219 -0.543
O 1.787 -1.820 -0.600
C -1.169 -0.043 0.213
C 1.218 -0.043 0.984
H 3.780 -1.817 -0.034
H -0.783 -1.687 -1.112
H 3.424 -1.853 -1.775
H 0.063 -3.265 0.592
H -0.035 2.227 1.280
H 3.234 -0.344 -0.866
H -0.363 -2.137 1.878
H -0.797 3.798 -0.278
C -2.207 2.156 -0.419
N 0.186 2.060 0.303
H 2.185 0.449 0.880
C -2.184 0.655 -0.685
C -0.801 2.738 -0.533
C 1.322 -1.541 0.714
C -0.039 -2.207 0.836
C 0.204 0.619 0.066
H 0.905 0.093 2.025
H -2.588 2.341 0.590
C -1.070 -1.538 -0.068
C 3.123 -1.430 -0.820

Frequencies (harmonic, cm-1): 55, 92, 115, 176, 215, 240, 298, 310, 332, 358, 384, 402, 441, 477, 510, 520, 570, 699, 758, 821, 844, 854, 876, 882, 906, 938, 955, 992, 1014, 1025, 1062, 1079, 1095, 1108, 1139, 1148, 1160, 1174, 1184, 1187, 1197, 1223, 1242, 1256, 1266, 1304, 1315, 1338, 1343, 1365, 1369, 1377, 1383, 1389, 1392, 1395, 1403, 1412, 1476, 1480, 1481, 1487, 1490, 1495, 1500, 1502, 1507, 1522, 2961, 2978, 2996, 3004, 3010, 3016, 3022, 3025, 3032, 3035, 3058, 3063, 3071, 3077, 3086, 3091, 3093, 3132, 3480
Zero-point energy: 179.5 kcal/mol
Entropy at 298.15 K (vibrations below 60 cm^-1 counted as 60): 430.9 J/(mol K)
Rotational constants (GHz): 1.646, 0.651, 0.544

## CO[C@@H]1CC[C@H]2CCCN[C@@H]2C1, C10H19NO

31
CO[C@@H]1CC[C@H]2CCCN[C@@H]2C1
H 3.342 1.491 2.169
H -3.623 -1.773 -0.120
C 1.172 0.298 -0.252
H 0.971 1.501 2.828
H -1.817 -0.993 0.895
H 1.744 2.242 0.441
H 1.770 0.133 3.586
H 3.050 1.361 -0.335
H -0.810 0.180 -3.101
C 0.017 0.093 0.732
C -1.010 -0.878 0.171
H -4.305 -2.063 -1.728
H 0.187 1.767 -1.462
O -2.425 -1.339 -1.769
C 1.457 0.542 2.626
H -0.548 -1.860 0.029
C -1.538 -0.404 -1.178
N 0.446 -0.345 2.057
H 1.649 -0.681 -0.398
C -3.685 -1.391 -1.142
H -4.152 -0.401 -1.118
H 3.210 -0.170 1.607
H -2.073 0.547 -1.034
H -0.468 1.069 0.874
H 0.828 -1.282 1.981
C 2.201 1.251 0.343
H 0.060 -1.157 -2.361
C 0.636 0.777 -1.595
C 2.660 0.770 1.715
C -0.402 -0.187 -2.159
H 1.458 0.901 -2.303

Frequencies (harmonic, cm-1): 62, 85, 133, 181, 182, 232, 262, 304, 330, 347, 370, 426, 428, 475, 493, 524, 543, 611, 760, 806, 854, 874, 875, 908, 919, 937, 979, 1005, 1021, 1036, 1069, 1071, 1098, 1123, 1146, 1158, 1162, 1178, 1183, 1192, 1198, 1232, 1243, 1259, 1272, 1298, 1316, 1327, 1333, 1347, 1368, 1373, 1382, 1389, 1392, 1398, 1404, 1413, 1480, 1482, 1486, 1490, 1494, 1498, 1502, 1502, 1507, 1520, 2951, 2970, 2982, 2998, 3008, 3014, 3018, 3021, 3024, 3037, 3060, 3064, 3070, 3073, 3088, 3093, 3095, 3135, 3487
Zero-point energy: 179.3 kcal/mol
Entropy at 298.15 K (vibrations below 60 cm^-1 counted as 60): 434.4 J/(mol K)
Rotational constants (GHz): 1.958, 0.553, 0.453

## CO[C@@H]1CC[C@H]2CCCN[C@H]2C1, C10H19NO

31
CO[C@@H]1CC[C@H]2CCCN[C@H]2C1
H -0.727 -0.716 1.204
C 1.480 0.554 -0.110
C -0.864 -1.020 -2.587
H -1.099 1.748 -0.500
C -2.195 -0.736 -1.918
O 1.278 0.027 2.279
H -0.409 1.687 2.453
C 0.394 -0.426 -0.580
H -2.139 1.396 0.870
H -2.994 -0.753 0.098
C -0.902 -0.260 0.228
H 2.791 -1.199 1.540
H -2.978 -1.362 -2.348
H 0.069 2.851 1.229
H -0.911 -0.814 -3.656
H 0.742 -1.462 -0.442
H -0.618 -2.087 -2.461
C -0.081 1.788 1.418
H 2.473 0.116 -0.223
H 2.076 1.767 1.555
C -1.142 1.228 0.459
C -2.068 -1.004 -0.424
H -2.463 0.306 -2.101
N 0.139 -0.147 -1.995
H 1.009 -0.210 -2.508
H 3.326 0.148 2.570
C 1.266 1.070 1.306
C 2.534 -0.593 2.413
H -1.911 -2.079 -0.285
H 2.478 -1.242 3.283
H 1.445 1.425 -0.770

Frequencies (harmonic, cm-1): 64, 77, 124, 170, 184, 239, 256, 302, 334, 346, 364, 408, 425, 502, 515, 567, 639, 719, 760, 792, 803, 852, 878, 887, 914, 938, 962, 994, 1019, 1024, 1043, 1086, 1097, 1115, 1134, 1149, 1158, 1171, 1175, 1186, 1197, 1221, 1251, 1262, 1279, 1298, 1317, 1336, 1344, 1349, 1370, 1372, 1382, 1392, 1392, 1402, 1410, 1429, 1475, 1482, 1484, 1488, 1492, 1494, 1504, 1509, 1511, 1521, 2927, 2930, 2980, 2990, 3012, 3037, 3038, 3040, 3049, 3052, 3062, 3065, 3080, 3081, 3083, 3090, 3102, 3131, 3518
Zero-point energy: 179.6 kcal/mol
Entropy at 298.15 K (vibrations below 60 cm^-1 counted as 60): 433.2 J/(mol K)
Rotational constants (GHz): 1.739, 0.638, 0.581

## CC(C)c1c[nH]cn1, C6H10N2

18
CC(C)c1c[nH]cn1
H 1.103 -2.222 0.111
H -0.438 -2.923 -0.401
H 0.405 -1.769 -1.444
C -0.584 -0.859 0.241
H -1.730 -0.335 -1.508
H 1.904 2.879 1.247
C 0.711 1.113 1.295
N 1.426 2.155 0.747
C -1.913 -0.617 -0.472
H -2.474 0.188 0.003
N 0.669 0.957 -0.949
C 0.169 -2.017 -0.410
H 1.847 2.698 -1.276
H 0.599 0.990 2.357
H -2.525 -1.519 -0.461
C 0.250 0.383 0.235
H -0.786 -1.112 1.285
C 1.367 2.010 -0.602

Frequencies (harmonic, cm-1): 57, 144, 200, 229, 272, 322, 410, 480, 505, 653, 657, 720, 766, 837, 896, 933, 948, 974, 976, 1073, 1090, 1132, 1142, 1191, 1237, 1306, 1328, 1344, 1385, 1398, 1417, 1472, 1492, 1499, 1507, 1516, 1530, 1610, 3034, 3034, 3037, 3110, 3113, 3119, 3124, 3260, 3278, 3684
Zero-point energy: 97.8 kcal/mol
Entropy at 298.15 K (vibrations below 60 cm^-1 counted as 60): 364.0 J/(mol K)
Rotational constants (GHz): 4.414, 1.390, 1.363